**Tautomers (calculated, isolated molecules, 298.15 K, ±1.2 kJ/mol)**

tautomer A,tautomer B,ΔH (A to B) (kJ/mol),ΔG (A to B) (kJ/mol)
OC1=C(Oc2ccccc2)CO1,O=C1OCC1Oc1ccccc1,-143,-139
OC1OC=C1S,O=C1OCC1S,-127,-126
OC1OCC1=S,O=C1OCC1S,-119,-119
OC1=C(S)CO1,O=C1OCC1S,-116,-116
OC1=C([SiH3])CO1,O=C1OCC1[SiH3],-113,-112